Conformers (computed, isolated molecules, atoms numbered as in the SMILES, hydrogens last, machine-learned potential, ±0.4 kJ/mol)

**C#CCC1=C[C@H]1C(C)(C)C**

conformer	shape	energy above the lowest (kJ/mol)
1	C2-C3-C4-C5 0°; C5-C6-C7-C8 150°	0.00
2	C2-C3-C4-C5 -131°; C5-C6-C7-C8 31°	0.30
3	C2-C3-C4-C5 129°; C5-C6-C7-C8 31°	1.85

**CC/C=C/C=C/C=C\C(F)F**

conformer	shape	energy above the lowest (kJ/mol)
1	C1-C2-C3-C4 -122°; C3-C4-C5-C6 179°; C5-C6-C7-C8 180°; C7-C8-C9-F10 -122°	0.00
2	C1-C2-C3-C4 0°; C3-C4-C5-C6 180°; C5-C6-C7-C8 -180°; C7-C8-C9-F10 -122°	0.26
3	C1-C2-C3-C4 -120°; C3-C4-C5-C6 178°; C5-C6-C7-C8 -39°; C7-C8-C9-F10 98°	7.90
4	C1-C2-C3-C4 -117°; C3-C4-C5-C6 -178°; C5-C6-C7-C8 39°; C7-C8-C9-F10 -97°	7.94

**NC(=O)CCCON=O**

conformer	shape	energy above the lowest (kJ/mol)
1	H10-N1-C2-O3 -3°; N1-C2-C4-C5 -162°; C2-C4-C5-C6 67°; C4-C5-C6-O7 58°; C5-C6-O7-N8 93°	0.00
2	H10-N1-C2-O3 179°; N1-C2-C4-C5 150°; C2-C4-C5-C6 174°; C4-C5-C6-O7 63°; C5-C6-O7-N8 -109°	4.33
3	H10-N1-C2-O3 6°; N1-C2-C4-C5 -169°; C2-C4-C5-C6 68°; C4-C5-C6-O7 180°; C5-C6-O7-N8 -89°	5.44
4	H10-N1-C2-O3 7°; N1-C2-C4-C5 -165°; C2-C4-C5-C6 67°; C4-C5-C6-O7 172°; C5-C6-O7-N8 107°	6.28